**Calculated conformers (gas phase, atoms numbered as in the SMILES, hydrogens last, from a machine-learned potential, ±0.4 kJ/mol)**

CN(C)C(O)(O)CP(C)C:

{"conformer": "1", "shape": "C1-N2-C4-O5 179°; N2-C4-O5-H17 -173°; N2-C4-O6-H18 -54°; N2-C4-C7-P8 177°; C4-C7-P8-C9 -166°", "energy_above_the_lowest_kj_per_mol": 0.00}
{"conformer": "2", "shape": "C1-N2-C4-O5 -52°; N2-C4-O5-H17 -67°; N2-C4-O6-H18 -88°; N2-C4-C7-P8 62°; C4-C7-P8-C9 -95°", "energy_above_the_lowest_kj_per_mol": 7.55}
{"conformer": "3", "shape": "C1-N2-C4-O5 53°; N2-C4-O5-H17 -81°; N2-C4-O6-H18 -171°; N2-C4-C7-P8 -178°; C4-C7-P8-C9 94°", "energy_above_the_lowest_kj_per_mol": 9.73}
{"conformer": "4", "shape": "C1-N2-C4-O5 168°; N2-C4-O5-H17 -51°; N2-C4-O6-H18 169°; N2-C4-C7-P8 159°; C4-C7-P8-C9 159°", "energy_above_the_lowest_kj_per_mol": 10.67}
{"conformer": "5", "shape": "C1-N2-C4-O5 -172°; N2-C4-O5-H17 40°; N2-C4-O6-H18 -47°; N2-C4-C7-P8 -78°; C4-C7-P8-C9 -87°", "energy_above_the_lowest_kj_per_mol": 14.98}

CN(C)C(O)(O)Cc1ccc([N+](=O)[O-])cc1:

{"conformer": "1", "shape": "C1-N2-C4-O5 177°; N2-C4-O5-H23 178°; N2-C4-O6-H24 -53°; N2-C4-C7-C8 172°; C4-C7-C8-C9 -97°", "energy_above_the_lowest_kj_per_mol": 0.00}
{"conformer": "2", "shape": "C1-N2-C4-O5 62°; N2-C4-O5-H23 39°; N2-C4-O6-H24 -49°; N2-C4-C7-C8 -60°; C4-C7-C8-C9 -67°", "energy_above_the_lowest_kj_per_mol": 6.75}
{"conformer": "3", "shape": "C1-N2-C4-O5 175°; N2-C4-O5-H23 154°; N2-C4-O6-H24 -42°; N2-C4-C7-C8 58°; C4-C7-C8-C9 66°", "energy_above_the_lowest_kj_per_mol": 9.00}
{"conformer": "4", "shape": "C1-N2-C4-O5 169°; N2-C4-O5-H23 -37°; N2-C4-O6-H24 -165°; N2-C4-C7-C8 176°; C4-C7-C8-C9 -87°", "energy_above_the_lowest_kj_per_mol": 10.68}

CN(C)CC(O)(O)C(=O)O:

{"conformer": "1", "shape": "C1-N2-C4-C5 88°; N2-C4-C5-O6 175°; C4-C5-O6-H19 -140°; C4-C5-O7-H20 -173°; C4-C5-C8-O9 143°; hydrogen bond O6-H···O9 2.01 Å; hydrogen bond O10-H···N2 1.69 Å", "energy_above_the_lowest_kj_per_mol": 0.00}
{"conformer": "2", "shape": "C1-N2-C4-C5 -84°; N2-C4-C5-O6 83°; C4-C5-O6-H19 160°; C4-C5-O7-H20 28°; C4-C5-C8-O9 -142°; hydrogen bond O6-H···O9 2.17 Å; hydrogen bond O7-H···N2 1.98 Å", "energy_above_the_lowest_kj_per_mol": 12.96}
{"conformer": "3", "shape": "C1-N2-C4-C5 -150°; N2-C4-C5-O6 39°; C4-C5-O6-H19 -27°; C4-C5-O7-H20 177°; C4-C5-C8-O9 -13°; hydrogen bond O6-H···N2 1.98 Å", "energy_above_the_lowest_kj_per_mol": 13.72}
{"conformer": "4", "shape": "C1-N2-C4-C5 -86°; N2-C4-C5-O6 84°; C4-C5-O6-H19 177°; C4-C5-O7-H20 27°; C4-C5-C8-O9 -70°; hydrogen bond O7-H···N2 1.94 Å; hydrogen bond O10-H···O7 1.89 Å", "energy_above_the_lowest_kj_per_mol": 17.03}
{"conformer": "5", "shape": "C1-N2-C4-C5 155°; N2-C4-C5-O6 -153°; C4-C5-O6-H19 -172°; C4-C5-O7-H20 13°; C4-C5-C8-O9 49°; hydrogen bond O7-H···N2 1.94 Å; hydrogen bond O10-H···O7 1.88 Å", "energy_above_the_lowest_kj_per_mol": 20.81}

CN(C)CC(O)(O)C(F)(F)F:

{"conformer": "1", "shape": "C1-N2-C4-C5 150°; N2-C4-C5-O6 -37°; C4-C5-O6-H20 25°; C4-C5-O7-H21 -169°; C4-C5-C8-F9 -175°; hydrogen bond O6-H···N2 1.96 Å", "energy_above_the_lowest_kj_per_mol": 0.00}
{"conformer": "2", "shape": "C1-N2-C4-C5 94°; N2-C4-C5-O6 122°; C4-C5-O6-H20 -170°; C4-C5-O7-H21 15°; C4-C5-C8-F9 63°; hydrogen bond O7-H···N2 1.89 Å", "energy_above_the_lowest_kj_per_mol": 9.20}
{"conformer": "3", "shape": "C1-N2-C4-C5 -117°; N2-C4-C5-O6 -63°; C4-C5-O6-H20 53°; C4-C5-O7-H21 -53°; C4-C5-C8-F9 -59°", "energy_above_the_lowest_kj_per_mol": 23.79}
{"conformer": "4", "shape": "C1-N2-C4-C5 74°; N2-C4-C5-O6 165°; C4-C5-O6-H20 179°; C4-C5-O7-H21 -56°; C4-C5-C8-F9 47°", "energy_above_the_lowest_kj_per_mol": 25.04}